# Computed electron affinities of radicals (isolated molecules, 298.15 K, ±1.9 kJ/mol)

radical: anion | electron affinity (kJ/mol)
- CSCS[CH]C(=O)O: CSCS[CH-]C(=O)O | 202
- CSCSCC([O])=O: CSCSCC(=O)[O-] | 353